Calculated positions (Å) and forces (eV/Å, ±0.009), distorted molecules. Atoms in the order of the SMILES, hydrogens last

O=C(COC(F)(F)F)Cc1ccccc1:

Energy above the relaxed shape: 1.244 eV

atom x y z Fx Fy Fz
O1 -2.814 0.887 1.210 -11.984 10.911 6.121
C2 -2.078 0.217 0.834 13.778 -12.425 -6.872
C3 -2.037 -0.273 -0.680 -0.701 0.540 0.265
O4 -1.408 -1.550 -0.839 -0.083 0.222 0.400
C5 -1.193 -1.922 -2.108 -0.021 0.073 0.023
F6 -0.616 -3.109 -2.095 -0.005 -0.007 0.005
F7 -2.324 -2.007 -2.814 0.006 -0.016 -0.008
F8 -0.395 -1.073 -2.761 0.010 0.006 -0.010
C9 -0.813 -0.367 1.608 -0.706 0.754 0.193
C10 0.463 0.261 1.095 -0.337 -0.009 0.025
C11 1.416 -0.488 0.409 -0.003 0.018 0.001
C12 2.571 0.116 -0.077 0.004 -0.033 0.010
C13 2.781 1.476 0.115 0.012 0.030 0.002
C14 1.832 2.232 0.795 -0.023 0.012 0.009
C15 0.679 1.628 1.281 0.048 -0.006 -0.034
H16 -3.078 -0.315 -0.995 -0.001 -0.082 -0.230
H17 -1.503 0.480 -1.260 0.008 0.012 0.029
H18 -1.005 -0.076 2.639 0.216 -0.078 0.203
H19 -0.747 -1.451 1.543 -0.237 0.066 -0.125
H20 1.253 -1.546 0.254 -0.008 0.000 -0.003
H21 3.305 -0.477 -0.604 0.003 0.004 -0.006
H22 3.679 1.946 -0.261 -0.004 -0.007 -0.005
H23 1.989 3.290 0.949 0.006 0.004 -0.002
H24 -0.062 2.215 1.810 0.020 0.011 0.005

C=C[C@@H](CCO)O/C=C/CC:

Energy above the relaxed shape: 5.132 eV

atom x y z Fx Fy Fz
C1 0.733 0.657 2.382 0.089 -0.600 1.729
C2 0.919 1.040 1.106 -0.366 0.199 1.969
C3 -0.235 1.213 0.221 -1.429 1.250 -0.439
C4 -0.718 2.772 -0.020 14.777 -5.733 7.321
C5 -1.663 2.885 -0.793 -11.980 4.636 -14.101
O6 -1.134 2.894 -2.276 0.313 -3.661 1.453
O7 0.018 0.773 -1.086 1.012 -3.434 -0.529
C8 0.269 -0.680 -1.211 -2.166 2.576 5.122
C9 0.034 -1.630 -0.250 1.167 6.029 -4.653
C10 0.064 -2.922 -0.669 6.139 -4.793 -0.978
C11 1.143 -3.711 0.233 -1.730 -3.111 -2.016
H12 1.554 0.568 3.167 -0.958 0.312 -1.434
H13 -0.273 0.364 2.824 1.220 0.403 -1.001
H14 1.879 1.379 0.801 0.678 0.049 -0.440
H15 -1.070 0.637 0.687 0.114 0.441 -0.508
H16 -0.948 3.048 0.888 -1.102 1.649 5.117
H17 0.255 3.289 -0.270 -1.289 -0.186 -0.115
H18 -2.576 2.254 -0.891 0.873 0.091 0.942
H19 -2.027 3.978 -0.775 -0.042 -1.483 0.007
H20 -0.761 1.893 -2.326 -1.149 3.540 0.044
H21 0.587 -0.873 -2.137 1.044 -0.762 -3.398
H22 -0.248 -1.389 0.673 -1.088 0.923 3.546
H23 0.414 -3.102 -1.724 -0.490 0.549 0.885
H24 -0.845 -3.301 -0.585 -3.972 -2.342 0.474
H25 2.105 -3.285 0.174 1.252 0.280 -1.011
H26 1.007 -3.672 1.258 -1.223 0.458 2.197
H27 1.134 -4.904 0.068 0.309 2.722 -0.182

c1ccc(C[C@@H]2O[C@H]2C2CC2)cc1:

Energy above the relaxed shape: 0.437 eV

atom x y z Fx Fy Fz
C1 0.977 -4.049 -0.949 0.504 -1.243 -0.576
C2 1.607 -2.881 -1.284 1.435 2.305 -1.302
C3 1.451 -1.674 -0.546 -0.544 -2.346 -0.157
C4 0.611 -1.727 0.588 1.460 2.462 -0.971
C5 0.418 -0.417 1.370 -0.551 -0.723 -1.272
C6 -0.304 0.640 0.561 -0.186 -0.468 -0.962
O7 0.499 1.352 -0.428 -0.068 0.027 1.048
C8 -0.019 2.075 0.728 -1.708 -1.498 -1.814
C9 -1.071 3.060 0.384 0.461 1.282 -0.149
C10 -0.772 4.057 -0.739 1.413 -0.955 -0.201
C11 -1.814 3.001 -0.903 0.947 -0.450 -0.105
C12 0.024 -2.904 0.915 -1.189 -0.960 1.367
C13 0.212 -4.077 0.177 -1.421 -0.203 1.190
H14 1.147 -4.963 -1.534 -0.159 0.528 0.231
H15 2.260 -2.844 -2.197 -0.705 -0.104 1.026
H16 1.961 -0.788 -0.850 0.107 0.426 -0.054
H17 1.370 -0.023 1.672 0.471 0.147 0.304
H18 -0.196 -0.640 2.215 -0.287 -0.023 0.876
H19 -1.277 0.303 0.110 0.821 0.544 0.672
H20 0.692 2.317 1.454 1.108 0.573 0.912
H21 -1.552 3.522 1.221 -0.329 -0.053 0.407
H22 0.196 3.887 -1.249 -0.811 0.145 0.296
H23 -1.040 5.081 -0.619 -0.291 0.387 0.102
H24 -1.562 2.165 -1.530 0.011 -0.059 -0.243
H25 -2.812 3.318 -0.939 -1.202 0.235 0.119
H26 -0.613 -2.892 1.817 0.297 -0.314 -0.566
H27 -0.337 -4.974 0.489 0.419 0.339 -0.178

C/C(=C/c1ccc([N+](=O)[O-])cc1)c1ccncc1:

Energy above the relaxed shape: 6.947 eV

atom x y z Fx Fy Fz
C1 -1.677 -1.945 2.320 -4.099 -0.462 1.975
C2 -0.992 -1.086 1.320 3.997 -3.650 -0.757
C3 0.210 -1.683 0.738 -6.129 11.929 -0.955
C4 1.043 -0.831 -0.177 -0.419 -2.304 -0.127
C5 1.638 -1.648 -1.130 2.630 0.819 -3.692
C6 2.533 -1.120 -2.125 -3.008 6.195 6.213
C7 2.798 0.369 -1.933 -1.794 -4.675 0.806
N8 3.575 0.877 -2.938 -2.954 15.373 11.445
O9 4.014 0.368 -3.757 6.455 -9.967 -13.435
O10 3.874 2.242 -2.788 -1.419 -3.481 0.255
C11 2.275 1.147 -0.907 -1.543 -1.526 -1.388
C12 1.282 0.545 -0.163 -0.806 0.148 4.815
C13 -1.608 0.172 0.979 -0.050 -0.423 0.343
C14 -1.948 0.526 -0.322 1.013 -1.976 -2.308
C15 -2.590 1.692 -0.563 0.765 0.811 -4.388
N16 -2.890 2.603 0.396 -2.649 3.159 -12.411
C17 -2.718 2.304 1.494 3.614 -5.808 13.507
C18 -2.016 1.007 1.940 -1.844 3.554 -1.045
H19 -1.905 -1.460 3.429 0.506 -0.755 -2.982
H20 -2.853 -2.295 1.879 3.352 1.031 1.343
H21 -1.136 -2.861 2.578 -0.065 0.135 -0.418
H22 0.519 -2.519 1.013 2.550 -7.257 2.238
H23 1.443 -2.678 -1.339 -0.508 -0.622 0.886
H24 3.091 -1.543 -2.818 1.933 -2.463 -3.113
H25 2.323 2.188 -0.895 0.839 1.366 0.037
H26 0.848 1.054 0.850 0.955 -0.742 -2.933
H27 -1.575 -0.225 -1.129 -1.073 1.751 1.137
H28 -2.676 1.994 -1.720 -0.264 -0.460 2.919
H29 -2.999 2.929 2.318 -0.157 0.576 0.396
H30 -1.792 0.881 2.946 0.169 -0.277 1.639

N#CC[C@@H](CO)c1ccccc1:

Energy above the relaxed shape: 10.313 eV

atom x y z Fx Fy Fz
N1 2.778 0.524 3.554 6.401 -3.985 9.357
C2 2.228 0.940 2.724 -8.381 2.705 -11.672
C3 1.158 0.885 1.366 4.088 18.689 8.593
C4 0.873 -0.250 0.921 -4.558 -9.054 -9.881
C5 -0.046 -1.138 1.643 2.429 -5.110 4.154
O6 -1.308 -0.770 2.092 3.195 0.690 4.788
C7 0.201 -0.003 -0.673 -1.514 4.960 6.402
C8 -0.801 1.109 -0.649 5.454 -3.993 4.148
C9 -1.579 1.179 -1.616 -2.872 -2.990 -11.943
C10 -1.382 0.283 -2.862 2.420 -0.350 5.399
C11 -0.430 -0.747 -2.629 -10.648 0.114 -17.650
C12 0.312 -0.789 -1.733 12.630 -4.875 15.638
H13 0.289 1.487 1.880 1.272 -1.298 -0.998
H14 1.701 1.960 0.793 -1.571 -3.931 0.670
H15 1.731 -0.690 0.584 2.153 -2.328 -0.326
H16 0.746 -1.416 2.607 -2.704 0.747 -1.761
H17 -0.253 -2.212 1.288 1.262 1.619 -0.639
H18 -1.746 -0.636 1.347 -3.592 1.008 -4.871
H19 -1.202 1.623 0.145 0.619 1.252 2.594
H20 -2.293 1.835 -1.920 -2.182 2.314 0.604
H21 -1.810 0.364 -3.787 -1.505 0.456 -1.760
H22 -0.129 -1.532 -3.415 -1.469 1.302 0.417
H23 0.956 -1.755 -1.441 -0.929 2.058 -1.262

C/C(=C\S(C)(=O)=O)CCO:

Energy above the relaxed shape: 1.134 eV

atom x y z Fx Fy Fz
C1 1.410 -0.712 -0.535 1.432 -2.963 -1.885
C2 0.515 0.196 0.081 -3.562 1.324 3.338
C3 -0.821 0.013 0.336 1.815 -2.092 -2.150
S4 -1.766 -1.308 -0.420 -6.437 4.081 7.270
C5 -1.627 -2.670 0.680 0.143 -0.030 0.747
O6 -3.185 -0.844 -0.367 2.763 -0.916 0.392
O7 -1.297 -1.614 -1.633 3.562 -2.395 -7.600
C8 1.077 1.414 0.775 1.145 -0.138 0.597
C9 1.197 2.512 -0.239 0.594 1.436 -0.323
O10 -0.100 3.004 -0.650 1.879 0.311 0.514
H11 2.139 -1.117 0.203 -0.569 0.205 -0.308
H12 2.029 -0.210 -1.268 0.229 0.243 -0.249
H13 0.926 -1.578 -1.102 0.588 1.239 0.978
H14 -1.443 0.640 0.881 -0.712 1.207 0.962
H15 -0.573 -2.976 0.672 -0.218 0.037 0.165
H16 -1.939 -2.326 1.723 0.196 -0.783 -1.564
H17 -2.224 -3.473 0.198 0.107 0.525 0.720
H18 0.500 1.768 1.659 0.155 -0.443 -0.780
H19 2.114 1.189 1.137 -0.739 0.080 -0.230
H20 1.787 3.359 0.172 -0.820 -0.273 -0.070
H21 1.861 2.170 -1.065 -0.824 0.064 -0.033
H22 -0.532 2.250 -1.014 -0.728 -0.719 -0.491

C#C[C@@H]1CC(=O)N([N+](=O)[O-])C1:

Energy above the relaxed shape: 1.137 eV

atom x y z Fx Fy Fz
C1 -0.335 -3.048 -1.506 -0.012 0.071 0.060
C2 -0.436 -2.079 -0.796 0.008 -0.048 -0.077
C3 -0.545 -0.899 0.049 -1.497 0.199 -1.242
C4 -1.279 0.280 -0.596 -0.942 0.012 -0.262
C5 -0.719 1.512 0.088 -0.391 0.749 0.095
O6 -1.135 2.630 0.040 -0.115 0.003 -0.031
N7 0.436 1.058 0.777 -1.331 1.604 -0.690
N8 1.435 1.930 1.220 0.317 -0.174 -0.107
O9 1.097 3.042 1.544 -0.108 -0.104 0.042
O10 2.557 1.452 1.252 -0.075 -0.006 -0.058
C11 0.726 -0.202 0.249 4.320 -4.215 6.884
H12 -0.251 -3.904 -2.128 0.001 -0.007 -0.003
H13 -1.056 -1.167 0.976 0.329 0.153 0.079
H14 -1.029 0.359 -1.656 0.001 -0.028 0.008
H15 -2.359 0.245 -0.501 -0.063 0.110 -0.048
H16 1.294 -0.801 1.256 -1.257 1.336 -2.761
H17 1.504 -0.307 -0.434 0.815 0.346 -1.889